Geometry, calculated (isolated molecules, Å, at the energy minimum):

**N#CC/C=C/c1cccs1, C8H7NS**

Rotational constants (GHz): 3.298, 0.546, 0.470

17
N#CC/C=C/c1cccs1
N -4.0080 0.8206 -0.1610
C -3.2610 0.4175 -0.9454
C -2.2903 -0.0893 -1.9132
C -0.9033 -0.2187 -1.3480
C -0.5570 0.0917 -0.0950
C 0.7764 -0.0259 0.4666
C 1.1443 0.2932 1.7497
C 2.5225 0.0707 2.0078
C 3.1806 -0.4151 0.9152
S 2.1335 -0.6036 -0.4274
H -2.2867 0.5807 -2.7748
H -2.6431 -1.0568 -2.2750
H -0.1623 -0.5943 -2.0443
H -1.3105 0.4670 0.5891
H 0.4418 0.6746 2.4755
H 3.0013 0.2609 2.9552
H 4.2218 -0.6732 0.8250

**N#CC/C=C\c1cccs1, C8H7NS**

Rotational constants (GHz): 2.476, 0.693, 0.569

17
N#CC/C=C\c1cccs1
N -3.0055 -1.9208 0.2844
C -1.8985 -1.9010 0.6181
C -0.4925 -1.8422 1.0268
C -0.2016 -0.6601 1.9115
C 0.2891 0.5117 1.4885
C 0.5521 0.8843 0.1029
C -0.1446 0.5711 -1.0405
C 0.4138 1.1559 -2.2066
C 1.5221 1.9076 -1.9354
S 1.8872 1.9124 -0.2662
H -0.2560 -2.7682 1.5499
H 0.1165 -1.7989 0.1238
H -0.3910 -0.7897 2.9683
H 0.5191 1.2592 2.2379
H -1.0536 -0.0119 -1.0399
H 0.0048 1.0342 -3.1971
H 2.1386 2.4565 -2.6265